Computed forces (±9 kJ/mol/nm), one bond to hydrogen stretched or pressed. Atoms in the order of the SMILES, hydrogens last

molecule,bond,relaxed length (nm),length (nm),"force on H, away from its neighbour (kJ/mol/nm)",energy above the relaxed shape (kJ/mol)
CC(=O)NC[C@H](O)[C@H](O)CC(=O)O,C1–H15,0.1087,0.1413,-4455,98.1
N#C[C@H]1C[C@H]1/C=C/c1ccccc1,C5–H17,0.1083,0.1300,-3908,52.3
CSc1cc([C@H]2CO2)on1,C7–H16,0.1080,0.1404,-4466,97.9
CC(C)CSSC[C@H]1CO1,C1–H12,0.1090,0.1200,-2539,15.3
O=C(OCF)OCc1cccs1,C10–H18,0.1079,0.1187,-2750,16.5
CN=C(CC(C)=O)CC(C)=O,C10–H23,0.1090,0.1002,3592,14.4
COC[C@H](O)/C=C\C(=O)c1ccc(C#N)cc1,C3–H22,0.1088,0.1002,3613,14.6